Bonds broken and formed (computed, isolated molecules, 298.15 K, bond dissociation enthalpies in kJ/mol, from a machine-learned potential, ±3 kJ/mol):

CC(=O)c1cccc2cc(-c3ccccc3)[nH]c12 + hydrogen peroxide, OO → phenol, Oc1ccccc1 + CC(=O)c1cccc2cc(O)[nH]c12; broken C-C in CC(=O)c1cccc2cc(-c3ccccc3)[nH]c12 529, O-O in hydrogen peroxide, OO 210; formed C-O in phenol, Oc1ccccc1 466, C-O in CC(=O)c1cccc2cc(O)[nH]c12 491; ΔH 739 - 957 = -218 kJ/mol

CC(=O)c1cccc2cc(Br)[nH]c12 + hydrogen sulfide, S → methanethiol, CS + O=Cc1cccc2cc(Br)[nH]c12; broken C-C in CC(=O)c1cccc2cc(Br)[nH]c12 363, S-H in hydrogen sulfide, S 380; formed C-S in methanethiol, CS 311, C-H in O=Cc1cccc2cc(Br)[nH]c12 387; ΔH 743 - 698 = 45 kJ/mol